Conformers, calculated (isolated molecules, atoms numbered as in the SMILES, hydrogens last, from a machine-learned potential, ±0.1 kcal/mol):

C/C(=N\O)c1cncnc1B(O)O

| conformer | shape | energy above the lowest (kcal/mol) |
| --- | --- | --- |
| 1 | C2-N3-O4-H17 178°; C1-C2-C5-C6 123°; N9-C10-B11-O12 175°; C10-B11-O12-H20 -177°; C10-B11-O13-H21 0°; hydrogen bond O13-H···N9 2.15 Å | 0.00 |
| 2 | C2-N3-O4-H17 -179°; C1-C2-C5-C6 -33°; N9-C10-B11-O12 14°; C10-B11-O12-H20 -4°; C10-B11-O13-H21 2°; hydrogen bond O12-H···N9 2.11 Å; hydrogen bond O13-H···N3 1.80 Å | 0.14 |
| 3 | C2-N3-O4-H17 178°; C1-C2-C5-C6 117°; N9-C10-B11-O12 -15°; C10-B11-O12-H20 3°; C10-B11-O13-H21 -5°; hydrogen bond O12-H···N9 2.22 Å | 3.02 |
| 4 | C2-N3-O4-H17 -2°; C1-C2-C5-C6 35°; N9-C10-B11-O12 164°; C10-B11-O12-H20 -2°; C10-B11-O13-H21 5°; hydrogen bond O12-H···N3 1.82 Å; hydrogen bond O13-H···N9 2.10 Å | 6.17 |

C/C(=N/c1[nH]nnc1[C@H](O)C(N)=O)c1cc(B(O)O)ns1

| conformer | shape | energy above the lowest (kcal/mol) |
| --- | --- | --- |
| 1 | C2-N3-C4-N5 -126°; N7-C8-C9-O10 -170°; C8-C9-O10-H27 -131°; C8-C9-C11-N12 -53°; C9-C11-N12-H28 13°; hydrogen bond O10-H···O13 1.93 Å; hydrogen bond N12-H···N7 2.19 Å | 0.00 |
| 2 | C2-N3-C4-N5 -76°; N7-C8-C9-O10 -136°; C8-C9-O10-H27 -28°; C8-C9-C11-N12 137°; C9-C11-N12-H28 3°; hydrogen bond O19-H···O13 2.03 Å | 6.43 |
| 3 | C2-N3-C4-N5 -125°; N7-C8-C9-O10 -163°; C8-C9-O10-H27 63°; C8-C9-C11-N12 -59°; C9-C11-N12-H28 18°; hydrogen bond N12-H···N7 2.26 Å | 7.04 |
| 4 | C2-N3-C4-N5 -128°; N7-C8-C9-O10 -168°; C8-C9-O10-H27 -133°; C8-C9-C11-N12 -50°; C9-C11-N12-H28 12°; hydrogen bond O10-H···O13 1.94 Å; hydrogen bond N12-H···N7 2.17 Å | 7.22 |